## Computed bonds broken and formed (isolated molecules, 298.15 K, bond dissociation enthalpies in kJ/mol, ±1.8 kJ/mol)

CCC(=O)NCN + hydrogen ([H][H]) → ethane (CC) + NCNC=O: ΔH -16.1 kJ/mol
  broken: C-C in CCC(=O)NCN 364.7, H-H in hydrogen ([H][H]) 435.4
  formed: C-H in ethane (CC) 422.8, C-H in NCNC=O 393.4